**Conformers of O/N=C/[C@@H]1CCCC[C@@]2(Cl)[C@H](O)CC[C@H]12, computed (gas phase, atoms numbered as in the SMILES, hydrogens last, machine-learned potential, ±0.4 kJ/mol)**

conformer	shape	energy above the lowest (kJ/mol)
1	H16-O1-N2-C3 -180°; N2-C3-C4-C5 -111°; C9-C11-O12-H28 -58°	0.00
2	H16-O1-N2-C3 -180°; N2-C3-C4-C5 -121°; C9-C11-O12-H28 -58°	10.00
3	H16-O1-N2-C3 -180°; N2-C3-C4-C5 13°; C9-C11-O12-H28 -56°	11.86
4	H16-O1-N2-C3 -180°; N2-C3-C4-C5 -109°; C9-C11-O12-H28 64°	12.78